Conformers (computed, gas phase, atoms numbered as in the SMILES, hydrogens last, ±0.004 eV):

O=C(O)C/C=N/Cc1ccncc1

| conformer | shape | energy above the lowest (eV) |
| --- | --- | --- |
| 1 | O1-C2-O3-H14 179°; O1-C2-C4-C5 -177°; C2-C4-C5-N6 -3°; C5-N6-C7-C8 118°; N6-C7-C8-C9 -133°; hydrogen bond O3-H···N6 1.73 Å | 0.000 |
| 2 | O1-C2-O3-H14 1°; O1-C2-C4-C5 7°; C2-C4-C5-N6 -111°; C5-N6-C7-C8 -109°; N6-C7-C8-C9 -139° | 0.002 |
| 3 | O1-C2-O3-H14 0°; O1-C2-C4-C5 7°; C2-C4-C5-N6 127°; C5-N6-C7-C8 -125°; N6-C7-C8-C9 -40° | 0.013 |

CC(C)c1cccc(/C=C\CC=O)c1

| conformer | shape | energy above the lowest (eV) |
| --- | --- | --- |
| 1 | C1-C2-C4-C5 123°; C7-C8-C9-C10 -144°; C9-C10-C11-C12 -102°; C10-C11-C12-O13 118° | 0.000 |
| 2 | C1-C2-C4-C5 -109°; C7-C8-C9-C10 -133°; C9-C10-C11-C12 -102°; C10-C11-C12-O13 13° | 0.032 |
| 3 | C1-C2-C4-C5 63°; C7-C8-C9-C10 37°; C9-C10-C11-C12 -103°; C10-C11-C12-O13 118° | 0.045 |
| 4 | C1-C2-C4-C5 -65°; C7-C8-C9-C10 141°; C9-C10-C11-C12 -144°; C10-C11-C12-O13 -4° | 0.054 |
| 5 | C1-C2-C4-C5 54°; C7-C8-C9-C10 143°; C9-C10-C11-C12 -40°; C10-C11-C12-O13 152° | 0.060 |

CO[C@H]1NCC[C@H]1N[C@]1(N)C[C@H](/C=N/O)CO1

| conformer | shape | energy above the lowest (eV) |
| --- | --- | --- |
| 1 | C1-O2-C3-N4 143°; C6-C7-N8-C9 -87°; C7-N8-C9-N10 50°; N8-C9-N10-H29 57°; C11-C12-C13-N14 -142° | 0.000 |
| 2 | C1-O2-C3-N4 66°; C6-C7-N8-C9 -66°; C7-N8-C9-N10 58°; N8-C9-N10-H29 55°; C11-C12-C13-N14 -126° | 0.024 |
| 3 | C1-O2-C3-N4 169°; C6-C7-N8-C9 -112°; C7-N8-C9-N10 -175°; N8-C9-N10-H29 -55°; C11-C12-C13-N14 0°; hydrogen bond N8-H···O2 2.17 Å | 0.042 |
| 4 | C1-O2-C3-N4 64°; C6-C7-N8-C9 -104°; C7-N8-C9-N10 -76°; N8-C9-N10-H29 48°; C11-C12-C13-N14 -149°; hydrogen bond N8-H···O2 2.01 Å | 0.051 |
| 5 | C1-O2-C3-N4 65°; C6-C7-N8-C9 -166°; C7-N8-C9-N10 -61°; N8-C9-N10-H29 -44°; C11-C12-C13-N14 122° | 0.085 |

CO[C@H]1NCC[C@H]1N[C@@]1(N)C[C@H](/C=N/O)CO1

| conformer | shape | energy above the lowest (eV) |
| --- | --- | --- |
| 1 | C1-O2-C3-N4 62°; C6-C7-N8-C9 -167°; C7-N8-C9-N10 -51°; N8-C9-N10-H29 -169°; C11-C12-C13-N14 123° | 0.000 |
| 2 | C1-O2-C3-N4 68°; C6-C7-N8-C9 -165°; C7-N8-C9-N10 67°; N8-C9-N10-H29 176°; C11-C12-C13-N14 -7° | 0.092 |
| 3 | C1-O2-C3-N4 65°; C6-C7-N8-C9 -57°; C7-N8-C9-N10 179°; N8-C9-N10-H29 -69°; C11-C12-C13-N14 124° | 0.097 |
| 4 | C1-O2-C3-N4 66°; C6-C7-N8-C9 -160°; C7-N8-C9-N10 72°; N8-C9-N10-H29 -101°; C11-C12-C13-N14 -138° | 0.134 |

CN(C)c1cccc2cc(C(N)=O)[nH]c12

| conformer | shape | energy above the lowest (eV) |
| --- | --- | --- |
| 1 | C1-N2-C4-C5 113°; C9-C10-C11-N12 -1°; C10-C11-N12-H26 9° | 0.000 |
| 2 | C1-N2-C4-C5 -62°; C9-C10-C11-N12 0°; C10-C11-N12-H26 179° | 0.079 |
| 3 | C1-N2-C4-C5 -153°; C9-C10-C11-N12 1°; C10-C11-N12-H26 173° | 0.168 |
| 4 | C1-N2-C4-C5 19°; C9-C10-C11-N12 -158°; C10-C11-N12-H26 172° | 0.192 |

C=CC[C@H](C=O)CSC

| conformer | shape | energy above the lowest (eV) |
| --- | --- | --- |
| 1 | C1-C2-C3-C4 -110°; C2-C3-C4-C5 70°; C3-C4-C5-O6 -131°; C3-C4-C7-S8 -58°; C4-C7-S8-C9 -176° | 0.000 |
| 2 | C1-C2-C3-C4 -115°; C2-C3-C4-C5 -172°; C3-C4-C5-O6 -143°; C3-C4-C7-S8 55°; C4-C7-S8-C9 110° | 0.002 |
| 3 | C1-C2-C3-C4 -117°; C2-C3-C4-C5 -166°; C3-C4-C5-O6 9°; C3-C4-C7-S8 -165°; C4-C7-S8-C9 76° | 0.004 |
| 4 | C1-C2-C3-C4 -121°; C2-C3-C4-C5 -68°; C3-C4-C5-O6 107°; C3-C4-C7-S8 169°; C4-C7-S8-C9 57° | 0.011 |
| 5 | C1-C2-C3-C4 -117°; C2-C3-C4-C5 -167°; C3-C4-C5-O6 -108°; C3-C4-C7-S8 -160°; C4-C7-S8-C9 -90° | 0.020 |